**Proton affinities of CC(C)c1ccc(N(C)C)cc1, calculated (gas phase, 298.15 K, machine-learned potential, ±0.02 eV)**

ion formed,atom,proton affinity (eV)
CC(C)c1ccc([NH+](C)C)cc1,N,9.889